## Conformers, calculated (gas phase, atoms numbered as in the SMILES, hydrogens last, machine-learned potential, ±0.1 kcal/mol)

### C=C/C=C\N(C)CCC#N

conformer	shape	ΔE (kcal/mol)
1	C1-C2-C3-C4 178°; C3-C4-N5-C6 2°; C4-N5-C7-C8 -77°; N5-C7-C8-C9 179°	0.00
2	C1-C2-C3-C4 179°; C3-C4-N5-C6 -4°; C4-N5-C7-C8 -75°; N5-C7-C8-C9 -67°	0.07
3	C1-C2-C3-C4 -180°; C3-C4-N5-C6 -167°; C4-N5-C7-C8 -66°; N5-C7-C8-C9 -68°	0.31
4	C1-C2-C3-C4 -174°; C3-C4-N5-C6 179°; C4-N5-C7-C8 -121°; N5-C7-C8-C9 -64°	0.74

### C=C/C=C/N(C)CCC(C)=O

conformer	shape	ΔE (kcal/mol)
1	C1-C2-C3-C4 180°; C3-C4-N5-C6 -159°; C4-N5-C7-C8 83°; N5-C7-C8-C9 70°; C7-C8-C9-C10 -164°	0.00
2	C1-C2-C3-C4 -180°; C3-C4-N5-C6 -6°; C4-N5-C7-C8 73°; N5-C7-C8-C9 79°; C7-C8-C9-C10 -150°	0.23
3	C1-C2-C3-C4 -179°; C3-C4-N5-C6 7°; C4-N5-C7-C8 -76°; N5-C7-C8-C9 175°; C7-C8-C9-C10 175°	0.52
4	C1-C2-C3-C4 180°; C3-C4-N5-C6 -7°; C4-N5-C7-C8 75°; N5-C7-C8-C9 -178°; C7-C8-C9-C10 -104°	1.52

### C=C/C=C/N(C)CN(C)C

conformer	shape	ΔE (kcal/mol)
1	C1-C2-C3-C4 -180°; C3-C4-N5-C6 6°; C4-N5-C7-N8 -95°; N5-C7-N8-C9 67°	0.00
2	C1-C2-C3-C4 180°; C3-C4-N5-C6 -1°; C4-N5-C7-N8 -87°; N5-C7-N8-C9 62°	0.95
3	C1-C2-C3-C4 180°; C3-C4-N5-C6 -11°; C4-N5-C7-N8 -61°; N5-C7-N8-C9 -68°	1.25
4	C1-C2-C3-C4 180°; C3-C4-N5-C6 -164°; C4-N5-C7-N8 -101°; N5-C7-N8-C9 -170°	2.36
5	C1-C2-C3-C4 180°; C3-C4-N5-C6 157°; C4-N5-C7-N8 -78°; N5-C7-N8-C9 -65°	2.53

### C=C/C=C\N(C)CN(C)C

conformer	shape	ΔE (kcal/mol)
1	C1-C2-C3-C4 -179°; C3-C4-N5-C6 -2°; C4-N5-C7-N8 98°; N5-C7-N8-C9 171°	0.00
2	C1-C2-C3-C4 179°; C3-C4-N5-C6 -11°; C4-N5-C7-N8 -91°; N5-C7-N8-C9 64°	0.79
3	C1-C2-C3-C4 -173°; C3-C4-N5-C6 -166°; C4-N5-C7-N8 -161°; N5-C7-N8-C9 69°	1.26
4	C1-C2-C3-C4 174°; C3-C4-N5-C6 -173°; C4-N5-C7-N8 100°; N5-C7-N8-C9 62°	1.39

### C=C/C=C\N(C)C[SiH3]

conformer	shape	ΔE (kcal/mol)
1	C1-C2-C3-C4 -173°; C3-C4-N5-C6 -175°; C4-N5-C7-Si8 -138°	0.00
2	C1-C2-C3-C4 178°; C3-C4-N5-C6 1°; C4-N5-C7-Si8 -79°	0.37
3	C1-C2-C3-C4 -34°; C3-C4-N5-C6 -175°; C4-N5-C7-Si8 -50°	2.08

### C=CC/C=C/N(C)C

conformer	shape	ΔE (kcal/mol)
1	C1-C2-C3-C4 -119°; C2-C3-C4-C5 -122°; C4-C5-N6-C7 -9°	0.00
2	C1-C2-C3-C4 9°; C2-C3-C4-C5 -119°; C4-C5-N6-C7 -9°	0.16
3	C1-C2-C3-C4 -117°; C2-C3-C4-C5 21°; C4-C5-N6-C7 145°	0.50
4	C1-C2-C3-C4 -123°; C2-C3-C4-C5 112°; C4-C5-N6-C7 -144°	0.69